# Bond dissociation enthalpies of COC=CCS(C)(=O)=O, calculated (gas phase, 298.15 K, from a machine-learned potential, ±0.5 kcal/mol)

| bond | radicals formed | bond dissociation enthalpy (kcal/mol) |
| --- | --- | --- |
| C-S | [CH2]C=COC + C[S](=O)=O | 58.5 |
| C-O | methyl radical ([CH3]) + CS(=O)(=O)CC=C[O] | 61.7 |
| C-S | COC=CC[S](=O)=O + methyl radical ([CH3]) | 71.8 |
| C-H | COC=C[CH]S(C)(=O)=O + hydrogen atom ([H]) | 86.5 |
| C-H | [CH2]OC=CCS(C)(=O)=O + hydrogen atom ([H]) | 99.0 |
| C-O | methoxy radical (C[O]) + [CH]=CCS(C)(=O)=O | 101.8 |
| C-H | [CH2]S(=O)(=O)CC=COC + hydrogen atom ([H]) | 104.9 |
| C-C | [CH]=COC + [CH2]S(C)(=O)=O | 106.1 |
| C-H | CO[C]=CCS(C)(=O)=O + hydrogen atom ([H]) | 109.8 |
| C-H | COC=[C]CS(C)(=O)=O + hydrogen atom ([H]) | 112.3 |